**Electron affinities of radicals, computed (gas phase, 298.15 K, ±0.02 eV)**

| radical | anion | electron affinity (eV) |
| --- | --- | --- |
| [CH2]C(=O)c1cc2ccc(C#N)cc2o1 | [CH2-]C(=O)c1cc2ccc(C#N)cc2o1 | 2.654 |
| CSC(CO)=N[O] | CSC(CO)=N[O-] | 2.240 |
| CC(C)(C)[C](N)C(=O)NCCc1ccccc1 | CC(C)(C)[C-](N)C(=O)NCCc1ccccc1 | 1.201 |
| CC(C)(C)C(N)C(=O)[N]CCc1ccccc1 | CC(C)(C)C(N)C(=O)[N-]CCc1ccccc1 | 3.072 |
| [O]B(O)C(=S)Cc1ccncc1 | [O-]B(O)C(=S)Cc1ccncc1 | 3.630 |
| [CH2]C(=O)c1cc(C(=O)O)ccn1 | [CH2-]C(=O)c1cc(C(=O)O)ccn1 | 2.233 |
| CC(=O)c1cc(C([O])=O)ccn1 | CC(=O)c1cc(C(=O)[O-])ccn1 | 4.073 |